Distorted molecules: computed positions (Å) and forces (eV/Å, ±0.009); atoms in the order of the SMILES, hydrogens last

C=C(/C=C\c1ccc(OC)cc1)C(C)C

Energy above the relaxed shape: 11.936 eV

atom x y z Fx Fy Fz
C1 -1.723 0.309 -1.219 -4.887 5.743 -2.671
C2 -2.556 0.103 -0.174 7.224 -1.762 2.910
C3 -1.971 -0.971 0.710 1.690 -7.648 0.361
C4 -0.684 -1.925 0.812 -4.111 7.352 -3.270
C5 0.446 -1.311 0.058 5.662 -0.692 3.156
C6 1.094 0.085 0.408 -10.828 -6.118 0.843
C7 2.175 0.373 -0.132 6.666 6.691 -0.477
C8 3.139 -0.518 -0.565 0.791 -3.738 -2.363
O9 4.258 -0.025 -1.100 -3.238 5.158 4.228
C10 5.246 -0.823 -1.370 0.409 -0.702 -7.610
C11 2.862 -1.949 -0.728 -8.257 10.546 5.093
C12 1.545 -2.241 -0.277 -1.738 2.706 -0.642
C13 -2.979 1.048 0.856 -10.806 -0.679 -7.918
C14 -3.625 2.310 0.045 0.423 -1.655 -1.221
C15 -2.433 1.382 2.020 5.025 5.735 7.724
H16 -2.194 1.337 -1.828 2.079 -2.607 1.252
H17 -1.214 -0.332 -1.855 0.948 -1.430 -0.468
H18 -2.808 -1.615 1.038 0.215 0.481 0.778
H19 -0.745 -2.903 1.224 -0.038 -0.406 0.369
H20 0.287 0.676 0.802 0.598 1.012 0.376
H21 2.398 1.562 0.101 0.440 -3.082 -1.152
H22 5.281 -1.734 -0.910 0.938 -1.845 2.059
H23 4.725 -1.110 -2.415 2.402 -0.988 0.710
H24 6.099 -0.205 -1.687 0.151 -0.836 0.906
H25 3.383 -2.628 -1.022 6.467 -7.362 -3.390
H26 1.107 -3.169 -0.349 -0.019 -2.645 -0.238
H27 -4.192 0.353 1.022 2.828 1.801 0.400
H28 -4.118 1.805 -0.901 0.780 1.428 1.844
H29 -2.784 2.931 -0.279 -0.027 -0.085 -0.257
H30 -4.310 3.015 0.534 -0.013 -0.779 0.310
H31 -1.415 2.200 1.821 -2.488 -2.345 0.359
H32 -2.062 0.710 2.857 -0.630 0.324 -1.542
H33 -3.159 2.168 2.503 1.342 -1.574 -0.455

C#C[C@@H]1CC[C@H](C(=C)C)C1=O

Energy above the relaxed shape: 6.065 eV

atom x y z Fx Fy Fz
C1 1.572 -0.548 -3.009 -4.789 -10.380 11.799
C2 1.185 -1.097 -1.993 -0.462 -0.271 2.504
C3 0.599 -1.742 -0.513 -0.832 -5.622 -11.549
C4 -0.956 -1.817 -0.810 0.824 -3.254 1.553
C5 -1.349 -0.568 -0.343 0.955 8.200 1.994
C6 -0.340 -0.125 0.862 0.241 -0.769 -1.513
C7 0.052 1.272 1.225 -7.520 -4.046 9.001
C8 -0.524 1.755 2.449 3.462 1.428 -4.570
C9 0.569 2.051 0.341 3.449 7.319 -10.436
C10 0.871 -0.939 0.536 -0.129 3.781 2.526
O11 1.955 -0.713 0.956 2.477 0.047 1.391
H12 1.811 0.038 -3.586 4.358 9.998 -10.725
H13 0.987 -2.783 -0.668 0.194 0.995 1.067
H14 -1.426 -1.981 -1.803 1.134 -0.726 0.562
H15 -1.276 -2.542 0.007 -0.149 0.138 -1.422
H16 -2.274 -0.298 0.067 -1.922 -0.715 0.340
H17 -1.205 0.315 -1.028 0.072 -1.153 -0.268
H18 -0.739 -0.579 1.697 -1.008 -0.955 2.111
H19 -1.011 1.133 3.101 -1.082 -1.287 1.495
H20 -0.305 2.824 2.675 -0.417 -1.052 0.135
H21 1.495 1.738 -0.143 0.423 -0.276 0.465
H22 0.675 3.135 0.515 0.104 -0.532 0.751
H23 -0.013 2.197 -0.783 0.620 -0.868 2.790

N=C(CC=O)OCC=O

Energy above the relaxed shape: 0.517 eV

atom x y z Fx Fy Fz
N1 0.296 0.545 1.561 -0.516 -1.096 1.376
C2 -0.495 0.209 0.632 0.779 0.497 -0.618
C3 -1.535 -0.860 0.589 -0.801 0.866 1.383
C4 -1.042 -2.035 -0.154 -1.211 -4.021 1.902
O5 -1.307 -3.190 0.289 1.022 3.130 -1.673
O6 -0.361 0.796 -0.593 -1.146 -0.061 0.197
C7 0.711 1.675 -0.730 1.395 -3.392 -1.422
C8 1.990 0.837 -0.946 -0.562 -2.847 0.065
O9 2.016 -0.405 -1.014 -0.418 2.759 0.188
H10 0.092 -0.064 2.392 0.321 0.943 -0.921
H11 -1.845 -1.135 1.639 0.347 0.108 -1.260
H12 -2.413 -0.454 0.065 0.195 -0.135 0.091
H13 -0.478 -1.857 -1.058 0.293 -0.131 -0.433
H14 0.605 2.213 -1.625 -0.546 0.887 -1.154
H15 0.857 2.281 0.072 0.242 1.834 2.328
H16 2.915 1.365 -1.081 0.605 0.658 -0.049

CC(C)(C)[C@@H]1CCC1=O

Energy above the relaxed shape: 6.680 eV

atom x y z Fx Fy Fz
C1 1.027 0.754 -1.631 3.346 4.670 2.085
C2 0.505 0.718 -0.209 -0.286 -3.609 2.288
C3 0.108 2.005 0.511 -3.938 -1.106 -6.812
C4 1.629 -0.080 0.727 -5.149 14.474 2.443
C5 -0.788 -0.261 -0.200 4.651 3.594 -9.774
C6 -1.503 -0.693 0.841 -5.389 -1.601 8.832
C7 -1.631 -2.202 0.561 -1.566 6.120 -7.298
C8 -0.488 -1.752 -0.602 -14.280 9.446 10.193
O9 0.299 -2.282 -1.048 14.677 -9.945 -9.121
H10 2.038 1.487 -1.590 -2.186 -1.550 0.149
H11 1.513 -0.135 -1.861 -0.088 -1.755 -1.139
H12 0.481 1.355 -2.328 -0.892 -0.588 -0.707
H13 -0.441 1.917 1.367 -1.125 -0.459 2.263
H14 0.874 2.629 0.531 3.347 2.924 0.545
H15 -0.708 2.524 -0.386 2.100 -1.101 2.734
H16 1.116 -0.125 1.626 -0.748 -0.617 1.971
H17 1.905 -0.860 0.433 4.322 -11.574 -4.726
H18 2.373 0.709 0.897 0.419 -0.688 -0.211
H19 -1.343 0.185 -1.173 0.305 -0.901 2.265
H20 -1.110 -0.515 1.886 0.417 -0.247 -1.080
H21 -2.492 -0.265 1.016 -0.177 0.217 -0.435
H22 -2.444 -2.428 -0.143 -0.309 -0.272 1.027
H23 -1.222 -2.890 1.055 2.550 -5.435 4.509

COCN(C=O)CCC(=O)O

Energy above the relaxed shape: 4.725 eV

atom x y z Fx Fy Fz
C1 -1.224 1.703 -1.284 1.090 4.734 -3.659
O2 0.197 1.528 -1.508 -0.431 1.437 0.346
C3 0.982 1.658 -0.099 -2.124 5.946 -8.714
N4 0.659 0.600 0.433 -0.949 -9.051 6.880
C5 0.083 0.663 1.632 -3.071 2.523 3.562
O6 -0.034 -0.179 2.491 0.434 -0.785 -0.608
C7 1.352 -0.654 0.192 -2.601 -3.028 1.873
C8 0.438 -1.707 -0.603 -3.228 11.134 -0.556
C9 -0.793 -1.843 0.200 -2.523 -3.184 0.131
O10 -1.917 -1.385 0.068 1.874 0.571 -0.033
O11 -0.641 -2.930 1.042 7.099 1.977 -3.634
H12 -1.560 2.785 -0.896 1.026 -2.371 0.010
H13 -1.581 0.887 -0.824 -1.727 -2.465 2.179
H14 -1.694 1.768 -2.323 0.693 -0.478 1.167
H15 0.594 2.589 0.126 -0.488 1.514 1.891
H16 1.860 1.700 -0.556 4.214 0.366 -1.182
H17 -0.423 1.700 1.899 1.121 -1.413 -1.045
H18 2.199 -0.459 -0.287 3.333 0.832 -2.494
H19 1.683 -1.163 1.149 -0.789 0.931 -0.751
H20 0.879 -2.493 -0.883 3.356 -6.313 -1.465
H21 0.145 -1.060 -1.620 0.566 -1.789 2.571
H22 -1.405 -3.052 1.414 -6.875 -1.086 3.530

C=CC/C(=C/OC(F)(F)F)C1CC1

Energy above the relaxed shape: 0.303 eV

atom x y z Fx Fy Fz
C1 -3.306 1.084 -0.663 0.002 -0.022 0.024
C2 -2.447 0.826 0.322 0.015 0.022 -0.014
C3 -1.031 1.326 0.356 -0.021 -0.012 -0.002
C4 -0.041 0.194 0.251 -0.011 0.030 0.031
C5 0.755 -0.061 1.286 0.029 -0.102 -0.067
O6 1.626 -1.145 1.271 -0.601 0.491 -0.238
C7 2.530 -1.170 2.264 -2.680 3.789 0.521
F8 3.322 -0.095 2.258 0.057 0.718 0.027
F9 1.959 -1.219 3.471 -0.445 0.311 0.488
F10 3.218 -2.159 2.122 3.662 -5.238 -0.743
C11 -0.054 -0.607 -0.999 0.011 -0.001 -0.004
C12 1.218 -0.977 -1.702 0.021 -0.007 0.012
C13 0.317 0.068 -2.295 -0.015 -0.006 -0.013
H14 -3.019 1.695 -1.509 0.001 0.008 -0.003
H15 -4.313 0.693 -0.648 -0.005 0.001 -0.003
H16 -2.755 0.202 1.154 0.002 0.003 -0.007
H17 -0.857 1.879 1.282 0.001 -0.005 -0.009
H18 -0.879 2.016 -0.477 -0.004 0.007 -0.001
H19 0.761 0.524 2.194 0.001 0.003 0.006
H20 -0.866 -1.319 -1.069 -0.003 0.001 -0.008
H21 2.143 -0.644 -1.259 -0.018 -0.003 -0.007
H22 1.265 -1.943 -2.182 -0.003 0.006 0.007
H23 0.649 1.095 -2.239 0.003 0.004 0.001
H24 -0.254 -0.181 -3.176 0.005 0.003 0.003

CSC/N=C/S(C)(=O)=O

Energy above the relaxed shape: 10.398 eV

atom x y z Fx Fy Fz
C1 1.923 -1.621 -1.449 21.212 -33.148 11.269
S2 2.450 -1.299 0.351 -0.313 -0.184 -0.696
C3 0.832 -1.462 1.078 -0.638 2.629 1.744
N4 -0.141 -0.282 0.707 -0.972 -4.497 2.800
C5 0.131 0.788 0.189 8.402 -3.751 -1.973
S6 -0.980 1.838 -0.204 4.333 7.393 12.530
C7 -2.425 1.581 0.485 -3.063 -4.323 5.463
O8 -1.140 2.135 -1.452 -1.850 1.973 -14.459
O9 -0.266 2.960 0.573 -2.271 -2.334 -1.277
H10 1.555 -1.004 -1.632 -17.922 29.008 -9.992
H11 1.438 -2.693 -1.229 0.474 2.784 -1.420
H12 3.060 -1.894 -1.906 -3.545 1.194 0.663
H13 0.242 -2.331 0.798 0.366 -0.134 -0.083
H14 0.972 -1.440 2.258 -0.420 0.002 -2.507
H15 1.396 0.914 -0.265 -3.544 0.397 1.202
H16 -3.024 2.532 0.223 0.578 -1.899 0.876
H17 -2.833 0.445 0.287 0.536 3.185 -0.253
H18 -2.082 1.264 1.820 -1.365 1.702 -3.888

O=C(/C=C(\O)[N+](=O)[O-])CC1CC1

Energy above the relaxed shape: 7.273 eV

atom x y z Fx Fy Fz
O1 1.394 0.480 1.455 -5.294 0.586 -1.229
C2 0.331 0.696 0.659 5.279 -0.906 2.308
C3 -1.093 0.648 1.055 4.890 4.024 -18.379
C4 -1.268 0.408 2.168 -7.825 -4.521 16.604
O5 -0.638 0.135 3.209 6.621 0.015 0.233
N6 -2.762 0.231 2.705 2.533 1.449 -0.158
O7 -3.543 0.497 1.874 -3.480 0.280 -2.738
O8 -2.961 0.091 3.873 0.019 -0.751 1.259
C9 0.761 0.879 -0.728 0.708 3.149 -5.806
C10 0.529 -0.320 -1.655 -3.060 -2.731 0.731
C11 1.438 -1.578 -1.403 -7.866 9.087 -8.429
C12 1.273 -0.686 -2.881 5.646 4.093 5.219
H13 -1.753 0.811 0.176 0.079 -0.215 1.470
H14 0.386 0.208 2.772 -1.457 -0.264 1.444
H15 0.130 1.738 -1.271 0.910 -1.519 1.410
H16 1.893 1.284 -1.093 -2.642 -1.208 2.243
H17 -0.604 -0.617 -1.794 2.084 0.754 0.648
H18 1.067 -2.371 -1.606 -4.126 -9.864 -1.487
H19 2.125 -1.338 -0.926 11.277 2.894 7.499
H20 2.230 0.104 -3.094 -2.768 -2.687 0.092
H21 0.795 -1.224 -3.568 -1.525 -1.664 -2.931